**Reaction thermochemistry (computed, isolated molecules, 298.15 K, ±2 to 4 kJ/mol)**

reaction: type, reaction enthalpy (kJ/mol), Gibbs energy of reaction (kJ/mol)
NC(=O)C(O)(Cc1c[nH]nc1Br)SC1(S)OCCS1 + chlorine (ClCl) ⇌ NC(=O)C(O)(Cc1c[nH]nc1Br)SC1(S)OCC(Cl)S1 + hydrogen chloride (Cl): chlorination of a saturated carbon, -109.3, -104.4
CN=NCCF + methane (C) ⇌ CCN=NC + fluoromethane (CF): exchange of groups with methane, 20.2, 14.9
CSc1cc(Br)cc(S(C)(=O)=O)n1 + nitric acid (O[N+](=O)[O-]) ⇌ CSc1nc(S(C)(=O)=O)cc(Br)c1[N+](=O)[O-] + water (O): nitration of the aromatic ring with nitric acid, -78.9, -72.8
c1ccc(CC2CC2Oc2ccccc2)cc1 + chlorine (ClCl) ⇌ ClC(c1ccccc1)C1CC1Oc1ccccc1 + hydrogen chloride (Cl): chlorination of a saturated carbon, -124.7, -121.6
N#Cc1ccc(C(c2ccccc2)C(F)F)cc1 + water (O) ⇌ NC(=O)c1ccc(C(c2ccccc2)C(F)F)cc1: addition of water to the C≡N bond, -73.2, -25.1
CNC1CC(O)CC1Cl + water (O) ⇌ CNC1CC(O)CC1O + hydrogen chloride (Cl): exchange of chlorine for hydroxyl, 19.3, 22.5
CCC1CCC1c1ccccc1 + methane (C) ⇌ ethane (CC) + CC1CCC1c1ccccc1: exchange of groups with methane, 12.7, 9.0